Isomers of C10H16N2 (computed, isolated molecules, 298.15 K, ±0.2 kcal/mol)

| isomer | relative enthalpy (kcal/mol) |
| --- | --- |
| C#C[C@H]1CNC[C@]2(N)CCC[C@H]12 | 0.0 |
| C#C[C@H]1CNC[C@@]2(N)CCC[C@@H]12 | 0.1 |
| C#C[C@H]1CNC[C@@]2(N)CCC[C@H]12 | 0.6 |
| C#C[C@H]1CNC[C@]2(N)CCC[C@@H]12 | 3.0 |